Effects of one substituent (computed, isolated molecules, 298.15 K, ±0.6 kcal/mol)

**Bond dissociation enthalpy**

substituent: molecule | product | bond dissociation enthalpy (kcal/mol)
- vinyl: C=CCOC(=O)c1cccc(C(C)C)c1 | C=CCOC(=O)c1[c]ccc(C(C)C)c1 + [H] | 113.8
- acetyl: CC(=O)COC(=O)c1cccc(C(C)C)c1 | CC(=O)COC(=O)c1[c]ccc(C(C)C)c1 + [H] | 113.9
- methoxycarbonyl: COC(=O)COC(=O)c1cccc(C(C)C)c1 | COC(=O)COC(=O)c1[c]ccc(C(C)C)c1 + [H] | 114.0
- hydroxy: CC(C)c1cccc(C(=O)OCO)c1 | CC(C)c1cc[c]c(C(=O)OCO)c1 + [H] | 114.1
- trifluoromethyl: CC(C)c1cccc(C(=O)OCC(F)(F)F)c1 | CC(C)c1cc[c]c(C(=O)OCC(F)(F)F)c1 + [H] | 114.3

substituent: molecule | product | bond dissociation enthalpy (kcal/mol)
- propargyl: C#CCC(CO)CCC(=O)O | C#CCC(C[O])CCC(=O)O + [H] | 106.0
- methyl: CC(CO)CCC(=O)O | CC(C[O])CCC(=O)O + [H] | 106.4
- phenyl: O=C(O)CCC(CO)c1ccccc1 | [O]CC(CCC(=O)O)c1ccccc1 + [H] | 106.5
- 4-pyridyl: O=C(O)CCC(CO)c1ccncc1 | [O]CC(CCC(=O)O)c1ccncc1 + [H] | 106.9
- phenoxy: O=C(O)CCC(CO)Oc1ccccc1 | [O]CC(CCC(=O)O)Oc1ccccc1 + [H] | 107.1

**Deprotonation enthalpy**

substituent: molecule | product | deprotonation enthalpy (kcal/mol)
- formyl: O=CCCCCCCc1ccccc1 | O=C[CH-]CCCCCc1ccccc1 | 362.1
- acetyl: CC(=O)CCCCCCc1ccccc1 | CC(=O)[CH-]CCCCCc1ccccc1 | 362.3
- methylsulfonyl: CS(=O)(=O)CCCCCCc1ccccc1 | CS(=O)(=O)[CH-]CCCCCc1ccccc1 | 363.7
- methoxycarbonyl: COC(=O)CCCCCCc1ccccc1 | COC(=O)[CH-]CCCCCc1ccccc1 | 371.4
- carbamoyl: NC(=O)CCCCCCc1ccccc1 | NC(=O)[CH-]CCCCCc1ccccc1 | 374.0